Tautomeric equilibria (computed, gas phase, 298.15 K, ±1.5 kJ/mol)

tautomer A: tautomer B; ΔH (A to B) (kJ/mol); ΔG (A to B) (kJ/mol)
- C#CC=C(O)N(C)C: C#CCC(=O)N(C)C; -56.8; -60.2